**Geometry (calculated, gas phase, Å, at the energy minimum)**

23
C10H10O3
C 1.7843 -0.9408 3.8632
C 0.5940 -0.3476 2.1301
H 2.2656 0.8628 -0.2157
H -1.3465 -0.9310 2.9202
H -1.7322 0.0162 -4.9698
H -0.1369 2.1349 -1.1818
H 2.7146 -1.0503 4.3889
H -0.5857 -1.1341 -4.2315
O -1.9173 1.2832 -2.7480
C 0.0492 1.0739 -1.0267
C 0.3988 0.1919 0.8170
C -0.8785 0.4108 0.0306
C -0.2814 -0.8502 3.0469
O 0.1074 0.4194 -2.2998
C 0.4987 -1.2363 4.1789
H -1.6252 1.0658 0.4760
H -1.3551 -0.4964 -0.3368
C 1.2005 0.7111 -0.1337
H 0.1524 -1.6733 5.0979
H 0.0141 0.3535 -4.9471
O 1.8660 -0.3981 2.6221
C -0.8170 -0.0846 -4.3980
C -0.9697 0.6194 -3.0830
SMILES: CC(=O)O[C@@H]1C=C(c2ccco2)C1

31
C9H17F2NO2
C -0.4781 0.6173 1.4145
C -0.9599 -0.7515 1.8846
C -1.5597 1.1162 -2.4319
H -1.5278 -2.5130 -1.0564
H -2.6252 -0.9843 0.5463
H -0.2118 1.2086 2.2933
H -0.8058 1.8595 -2.1645
C -1.7305 -1.5369 0.8341
C -0.5326 -0.6578 -1.2639
H 1.1191 0.5550 -1.4836
O 1.7572 -0.0796 1.3230
H -1.2922 0.6606 -3.3914
H -0.1036 -1.3275 2.2365
O -1.7012 0.1319 -1.4308
H 2.6025 -1.2799 -0.1457
H 1.5907 2.4366 1.3732
N 0.6162 0.0513 -0.7738
C 1.2600 2.0475 0.4128
C 0.7716 0.6001 0.5335
H -1.6113 -0.5960 2.7463
H -1.2727 1.1429 0.8871
H -0.2282 -1.0160 -2.2547
F 2.3026 2.1342 -0.4641
C 2.8927 -0.5965 0.6508
H 3.4554 -1.1380 1.4059
H -2.0652 -2.4777 1.2753
H 3.5204 0.1913 0.2329
C -0.9294 -1.8611 -0.4191
F 0.2861 2.8538 -0.0807
H -0.0177 -2.4027 -0.1593
H -2.5214 1.6115 -2.5303
SMILES: CO[C@@H]1CCCC[C@](OC)(C(F)F)N1

19
C9H5NO4
O 0.4047 -1.7809 -2.3192
C 0.4099 -0.8869 2.6458
H 1.0129 -2.9420 2.4306
C 0.6335 -2.0276 0.5365
H -0.2134 1.1790 2.5439
C 0.2478 -0.8615 -0.1368
O -1.1392 3.6627 -0.9302
C -0.2623 0.4734 -2.1432
H 0.8611 -2.8999 -0.0594
O -0.4316 1.4554 0.0319
C -0.5122 1.4763 -1.2933
H 0.4730 -0.9007 3.7243
H -0.3671 0.6229 -3.2045
C 0.0272 0.2753 2.0042
C 0.7146 -2.0420 1.9138
O -1.0352 2.9411 -2.9792
C -0.0477 0.2707 0.6144
N -0.9319 2.8089 -1.7711
C 0.1558 -0.8242 -1.6083
SMILES: O=c1cc([N+](=O)[O-])oc2ccccc12

32
C15H14N2O
N -0.3234 -2.3752 -1.9413
C -1.5380 -0.7096 -1.6181
H -1.5120 3.0378 1.1208
N 2.5101 -0.2314 3.5267
H -0.0636 4.3208 -0.4263
C -0.3627 3.3121 -0.6740
C -1.5641 1.2978 -0.1274
C 0.4197 -1.1901 2.7546
C -0.9360 -1.8610 -0.7161
H 1.5806 -0.7958 -0.8997
C -0.3252 1.4302 -2.1834
H 2.0381 -0.0093 4.3870
C -0.8279 -1.4251 -2.7810
C 0.0582 2.7302 -1.8626
C 2.0699 -0.4888 1.1563
H -0.0042 0.9840 -3.1148
H 0.6850 3.2859 -2.5458
C -0.3933 -1.6158 1.7123
H -1.7151 -2.5194 -0.3284
C 0.0019 -1.4790 0.3849
C 1.2496 -0.9128 0.1235
H 3.0361 -0.0539 0.9346
H 0.0948 -1.3103 3.7802
C -1.1364 0.7023 -1.3161
H -2.6214 -0.7993 -1.7047
H 0.2041 -3.2125 -2.1265
H -1.3557 -2.0584 1.9394
H 3.1719 0.4843 3.2772
H -2.1908 0.7381 0.5555
O -0.7333 -1.2536 -3.9686
C 1.6612 -0.6134 2.4870
C -1.1779 2.5914 0.1947
SMILES: Nc1ccc([C@@H]2NC(=O)[C@@H]2c2ccccc2)cc1

32
C15H14N2O
C 0.4294 -3.6626 1.5481
C -0.3604 3.0896 -1.4409
C 1.7424 -1.7665 0.8216
C -0.6007 -3.2428 0.7051
H -3.5163 4.3295 -1.3663
H -1.2588 -1.7960 -0.7252
C -2.6624 3.7233 -1.0991
C -1.6518 2.0386 0.2938
C 1.6046 -2.9089 1.5960
H 2.8374 -0.0407 -1.8457
C -0.4457 2.1682 -0.3976
H -3.6815 2.6984 0.4898
H 1.1272 -5.2224 2.6424
O 2.8182 2.5478 -0.6711
H 0.7649 1.1150 1.0319
H 0.5763 3.2203 -1.9657
H 0.1339 -0.1052 -1.6665
H -1.5193 -3.8133 0.6580
C -2.7546 2.8077 -0.0557
N 2.1708 0.3462 -1.1977
H -0.4016 -5.4493 2.0329
C -1.4635 3.8628 -1.7882
H 2.6617 -1.1976 0.8697
C 0.8222 -0.0829 -0.8197
C 0.7035 1.2798 -0.0435
N 0.2664 -4.7776 2.3712
H -1.7228 1.3302 1.1097
C 2.0848 1.5950 -0.6473
C 0.7175 -1.3456 -0.0244
C -0.4513 -2.1021 -0.0716
H 2.4108 -3.2205 2.2477
H -1.3814 4.5814 -2.5916
SMILES: Nc1ccc([C@@H]2NC(=O)[C@H]2c2ccccc2)cc1

33
C13H16O4
H 3.6628 -0.5219 0.8276
O -1.2544 0.5480 -0.1277
C 1.0804 2.3004 1.3098
C -2.7166 -0.7519 1.1937
H -1.8897 -1.3824 1.5126
C -1.0704 1.4457 -1.1112
H -2.8205 0.0722 1.8957
C 0.3019 2.0833 -1.0738
C 2.9356 0.2664 0.9680
C 2.1287 0.6607 -0.0944
C -0.0109 -1.9019 -1.4137
H 0.3581 3.0956 1.4448
C 1.8840 1.9087 2.3738
C -2.4694 -0.2204 -0.1984
O -1.2134 -2.1764 -0.8706
H 0.6657 -3.7957 -0.6762
H 0.7593 1.8227 -2.0284
C 2.8126 0.8865 2.2063
O 0.1808 -1.0425 -2.2360
H 1.3437 -2.3790 0.1284
C 1.1894 1.6770 0.0679
H 3.4394 0.5818 3.0324
H -3.1838 -1.9352 -1.2711
H 2.2184 0.1747 -1.0573
O -1.9030 1.7131 -1.9382
H 1.7878 2.4015 3.3312
C 1.0471 -2.7915 -0.8363
C -2.2948 -1.3092 -1.2397
H -3.6324 -1.3411 1.2082
H 1.9074 -2.8035 -1.4968
H -2.1044 -0.8783 -2.2185
H -3.2788 0.4315 -0.5270
H 0.1395 3.1613 -1.0848
SMILES: CC(=O)OC[C@@H](C)OC(=O)Cc1ccccc1